# Bond dissociation enthalpies (calculated, gas phase, 298.15 K, some bonds left out, ±2 kJ/mol)

## OC(=CCF)CC1CCC1

bond: radicals formed | bond dissociation enthalpy (kJ/mol)
C-O: hydroxyl radical, [OH] + FCC=[C]CC1CCC1 | 461
C-C: [CH]=C(O)CC1CCC1 + [CH2]F | 439
C-F: [CH2]C=C(O)CC1CCC1 + fluorine atom, [F] | 408
C-C: O[C]=CCF + [CH2]C1CCC1 | 428
C-C: [CH2]C(O)=CCF + [CH]1CCC1 | 328
O-H: [O]C(=CCF)CC1CCC1 + hydrogen atom, [H] | 353
C-H: OC(=[C]CF)CC1CCC1 + hydrogen atom, [H] | 469
C-H: OC(=C[CH]F)CC1CCC1 + hydrogen atom, [H] | 352
C-H: OC([CH]C1CCC1)=CCF + hydrogen atom, [H] | 369
C-H: OC(=CCF)C[C]1CCC1 + hydrogen atom, [H] | 414
C-H: OC(=CCF)CC1[CH]CC1 + hydrogen atom, [H] | 421
C-H: OC(=CCF)CC1C[CH]C1 + hydrogen atom, [H] | 418

## COP(=O)(CCCC=O)OC

C-O: methyl radical, [CH3] + COP([O])(=O)CCCC=O | 379
O-P: methoxy radical, C[O] + CO[P](=O)CCCC=O | 459
C-P: CO[P](=O)OC + [CH2]CCC=O | 390
C-C: [CH2]P(=O)(OC)OC + [CH2]CC=O | 381
C-C: [CH2]CP(=O)(OC)OC + [CH2]C=O | 350
C-C: [CH2]CCP(=O)(OC)OC + formyl radical, [CH]=O | 358
C-H: [CH2]OP(=O)(CCCC=O)OC + hydrogen atom, [H] | 416
C-H: COP(=O)([CH]CCC=O)OC + hydrogen atom, [H] | 411
C-H: COP(=O)(C[CH]CC=O)OC + hydrogen atom, [H] | 413
C-H: COP(=O)(CC[CH]C=O)OC + hydrogen atom, [H] | 386
C-H: COP(=O)(CCC[C]=O)OC + hydrogen atom, [H] | 375

## O=C(O)CC(=O)O[N+](=O)[O-]

C-O: O=[C]CC(=O)O[N+](=O)[O-] + hydroxyl radical, [OH] | 458
C-C: O=[C]O + [CH2]C(=O)O[N+](=O)[O-] | 356
C-O: O=[C]CC(=O)O + [O][N+](=O)[O-] | 351
O-H: [O]C(=O)CC(=O)O[N+](=O)[O-] + hydrogen atom, [H] | 467
C-H: O=C(O)[CH]C(=O)O[N+](=O)[O-] + hydrogen atom, [H] | 395
N-O: [O]C(=O)CC(=O)O + O=[N+][O-] | 138